Conformers of C#Cc1ccc(S)cn1, computed (gas phase, atoms numbered as in the SMILES, hydrogens last, machine-learned potential, ±0.1 kcal/mol):

| conformer | shape | energy above the lowest (kcal/mol) |
| --- | --- | --- |
| 1 | C5-C6-S7-H13 180° | 0.00 |
| 2 | C5-C6-S7-H13 0° | 0.41 |